# Calculated reaction enthalpies from bond strengths (isolated molecules, 298.15 K, bond dissociation enthalpies in kJ/mol, ±2 kJ/mol)

ClCCC1CC1 + ammonia (N) → aminomethylcyclopropane (NCC1CC1) + chloromethane (CCl)
Broken: C-C in ClCCC1CC1 360, N-H in ammonia (N) 449
Formed: C-N in aminomethylcyclopropane (NCC1CC1) 347, C-H in chloromethane (CCl) 415
ΔH = 809 - 762 = 47 kJ/mol

CS(=O)(=O)CC1CO1 + water (O) → O=S(=O)(O)CC1CO1 + methane (C)
Broken: S-C in CS(=O)(=O)CC1CO1 308, O-H in water (O) 496
Formed: S-O in O=S(=O)(O)CC1CO1 387, C-H in methane (C) 438
ΔH = 804 - 825 = -21 kJ/mol

CC(C)c1nccc(CO)n1 + hydrogen bromide (Br) → CC(Br)c1nccc(CO)n1 + methane (C)
Broken: C-C in CC(C)c1nccc(CO)n1 325, Br-H in hydrogen bromide (Br) 365
Formed: C-Br in CC(Br)c1nccc(CO)n1 243, C-H in methane (C) 438
ΔH = 690 - 681 = 9 kJ/mol

COCC(=O)CCc1ccccc1 + hydrogen ([H][H]) → benzene (c1ccccc1) + CCC(=O)COC
Broken: C-C in COCC(=O)CCc1ccccc1 432, H-H in hydrogen ([H][H]) 435
Formed: C-H in benzene (c1ccccc1) 471, C-H in CCC(=O)COC 425
ΔH = 867 - 896 = -29 kJ/mol

C=CC1CCN(Br)CC1 + hydrogen sulfide (S) → C=CS + BrN1CCCCC1
Broken: C-C in C=CC1CCN(Br)CC1 419, S-H in hydrogen sulfide (S) 380
Formed: C-S in C=CS 361, C-H in BrN1CCCCC1 416
ΔH = 799 - 777 = 22 kJ/mol

CC(=O)OCCC(N)CO + ammonia (N) → NC(N)CO + ethyl acetate (CCOC(C)=O)
Broken: C-C in CC(=O)OCCC(N)CO 356, N-H in ammonia (N) 449
Formed: C-N in NC(N)CO 352, C-H in ethyl acetate (CCOC(C)=O) 431
ΔH = 805 - 783 = 22 kJ/mol

CC(=O)CC1C2C(C)C12 + hydrogen bromide (Br) → CC(=O)CBr + CC1C2CC12
Broken: C-C in CC(=O)CC1C2C(C)C12 353, Br-H in hydrogen bromide (Br) 365
Formed: C-Br in CC(=O)CBr 262, C-H in CC1C2CC12 420
ΔH = 718 - 682 = 36 kJ/mol